Computed bonds broken and formed (gas phase, 298.15 K, bond dissociation enthalpies in kJ/mol, from a machine-learned potential, ±2 kJ/mol)

C=CCC1=CC1 + N -> NC1=CC1 + C=CC
Broken: C-C in C=CCC1=CC1 361.8, N-H in N 448.6
Formed: C-N in NC1=CC1 428.6, C-H in C=CC 365.6
ΔH = 810.4 - 794.2 = 16.2 kJ/mol

NCCC(O)CO[N+](=O)[O-] + C -> CCO[N+](=O)[O-] + NCCCO
Broken: C-C in NCCC(O)CO[N+](=O)[O-] 354.7, C-H in C 438.0
Formed: C-C in CCO[N+](=O)[O-] 381.6, C-H in NCCCO 388.9
ΔH = 792.7 - 770.5 = 22.2 kJ/mol

C=CCCC#CCC(C)=O + S -> C=CCS + CC#CCC(C)=O
Broken: C-C in C=CCCC#CCC(C)=O 268.8, S-H in S 380.5
Formed: C-S in C=CCS 252.7, C-H in CC#CCC(C)=O 380.9
ΔH = 649.3 - 633.6 = 15.7 kJ/mol

CC(C)CNC(=O)C(N)C(C)(C)C + [H][H] -> CNC(=O)C(N)C(C)(C)C + CCC
Broken: C-C in CC(C)CNC(=O)C(N)C(C)(C)C 343.1, H-H in [H][H] 435.4
Formed: C-H in CNC(=O)C(N)C(C)(C)C 389.0, C-H in CCC 411.8
ΔH = 778.5 - 800.8 = -22.3 kJ/mol